## Calculated conformers (isolated molecules, atoms numbered as in the SMILES, hydrogens last, machine-learned potential, ±0.4 kJ/mol)

### CC(=O)O[C@@H]1CC[C@@H](C2CC2)C[C@H]1S

conformer,shape,ΔE (kJ/mol)
1,C1-C2-O4-C5 -179°; C2-O4-C5-C6 -84°; C7-C8-C9-C10 -83°; C12-C13-S14-H32 -34°; O4 on C5 equatorial; C9 on C8 equatorial; S14 on C13 equatorial,0.00
2,C1-C2-O4-C5 -173°; C2-O4-C5-C6 -132°; C7-C8-C9-C10 46°; C12-C13-S14-H32 66°; O4 on C5 equatorial; C9 on C8 equatorial; S14 on C13 equatorial,4.84
3,C1-C2-O4-C5 -178°; C2-O4-C5-C6 -84°; C7-C8-C9-C10 44°; C12-C13-S14-H32 -34°; O4 on C5 equatorial; C9 on C8 equatorial; S14 on C13 equatorial,6.99
4,C1-C2-O4-C5 -179°; C2-O4-C5-C6 66°; C7-C8-C9-C10 79°; C12-C13-S14-H32 -178°; O4 on C5 equatorial; C9 on C8 equatorial; S14 on C13 equatorial,13.99
5,C1-C2-O4-C5 174°; C2-O4-C5-C6 68°; C7-C8-C9-C10 81°; C12-C13-S14-H32 -54°; O4 on C5 equatorial; C9 on C8 equatorial; S14 on C13 equatorial,14.96

### CC(=O)O[C@@H]1CC[C@H](C2CC2)C[C@@H]1S

conformer,shape,ΔE (kJ/mol)
1,C1-C2-O4-C5 -179°; C2-O4-C5-C6 -83°; C7-C8-C9-C10 153°; C12-C13-S14-H32 -63°; O4 on C5 axial; C9 on C8 equatorial; S14 on C13 equatorial,0.00
2,C1-C2-O4-C5 -175°; C2-O4-C5-C6 -135°; C7-C8-C9-C10 154°; C12-C13-S14-H32 -172°; O4 on C5 axial; C9 on C8 equatorial; S14 on C13 equatorial,2.80
3,C1-C2-O4-C5 -179°; C2-O4-C5-C6 -83°; C7-C8-C9-C10 -76°; C12-C13-S14-H32 -64°; O4 on C5 axial; C9 on C8 equatorial; S14 on C13 equatorial,6.82
4,C1-C2-O4-C5 -177°; C2-O4-C5-C6 -91°; C7-C8-C9-C10 25°; C12-C13-S14-H32 173°; O4 on C5 axial; C9 on C8 equatorial; S14 on C13 equatorial,11.82
5,C1-C2-O4-C5 180°; C2-O4-C5-C6 -156°; C7-C8-C9-C10 87°; C12-C13-S14-H32 171°; O4 on C5 equatorial; C9 on C8 axial; S14 on C13 axial,12.76

### CC(=O)O[C@@H]1CC[C@H](C2CC2)C[C@H]1S

conformer,shape,ΔE (kJ/mol)
1,C1-C2-O4-C5 -179°; C2-O4-C5-C6 -157°; C7-C8-C9-C10 30°; C12-C13-S14-H32 -166°; O4 on C5 axial; C9 on C8 equatorial; S14 on C13 axial,0.00
2,C1-C2-O4-C5 180°; C2-O4-C5-C6 -159°; C7-C8-C9-C10 27°; C12-C13-S14-H32 55°; O4 on C5 axial; C9 on C8 equatorial; S14 on C13 axial,1.48
3,C1-C2-O4-C5 179°; C2-O4-C5-C6 -162°; C7-C8-C9-C10 155°; C12-C13-S14-H32 -174°,14.02
4,C1-C2-O4-C5 179°; C2-O4-C5-C6 -79°; C7-C8-C9-C10 152°; C12-C13-S14-H32 177°,15.13
5,C1-C2-O4-C5 179°; C2-O4-C5-C6 -79°; C7-C8-C9-C10 -96°; C12-C13-S14-H32 -180°,19.31